# Reaction enthalpies from bond strengths, computed (isolated molecules, 298.15 K, bond dissociation enthalpies in kJ/mol, ±2 kJ/mol)

CS(=O)COC=C[N+](=O)[O-] + [H][H] → O=[NH+][O-] + C=COCS(C)=O; broken N-C in CS(=O)COC=C[N+](=O)[O-] 302.4, H-H in [H][H] 435.4; formed N-H in O=[NH+][O-] 294.5, C-H in C=COCS(C)=O 474.5; ΔH 737.8 - 769.0 = -31.2 kJ/mol

NCCC(=O)CC(O)OC(F)(F)F + F → NCCF + O=CCC(O)OC(F)(F)F; broken C-C in NCCC(=O)CC(O)OC(F)(F)F 366.0, F-H in F 570.3; formed C-F in NCCF 476.5, C-H in O=CCC(O)OC(F)(F)F 378.9; ΔH 936.3 - 855.4 = 80.9 kJ/mol